Conformers (calculated, gas phase, atoms numbered as in the SMILES, hydrogens last, from a machine-learned potential, ±0.4 kJ/mol)

CS(=O)(=O)[C@@](O)(C#N)C[SiH3]

| conformer | shape | ΔE (kJ/mol) |
| --- | --- | --- |
| 1 | C1-S2-C5-O6 -66°; S2-C5-O6-H14 -52°; S2-C5-C9-Si10 168°; hydrogen bond O6-H···O4 2.29 Å | 0.0 |
| 2 | C1-S2-C5-O6 -63°; S2-C5-O6-H14 -58°; S2-C5-C9-Si10 -64° | 3.2 |
| 3 | C1-S2-C5-O6 -160°; S2-C5-O6-H14 46°; S2-C5-C9-Si10 166°; hydrogen bond O6-H···O4 2.20 Å | 5.0 |
| 4 | C1-S2-C5-O6 68°; S2-C5-O6-H14 53°; S2-C5-C9-Si10 -55° | 8.1 |
| 5 | C1-S2-C5-O6 -162°; S2-C5-O6-H14 48°; S2-C5-C9-Si10 61°; hydrogen bond O6-H···O3 2.25 Å | 9.6 |

CC(=O)CCOC(=O)/C=C/[N+](=O)[O-]

| conformer | shape | ΔE (kJ/mol) |
| --- | --- | --- |
| 1 | C1-C2-C4-C5 177°; C2-C4-C5-O6 175°; C4-C5-O6-C7 80°; C5-O6-C7-O8 -1°; O6-C7-C9-C10 -178° | 0.0 |
| 2 | C1-C2-C4-C5 -164°; C2-C4-C5-O6 70°; C4-C5-O6-C7 -174°; C5-O6-C7-O8 -3°; O6-C7-C9-C10 -179° | 0.5 |
| 3 | C1-C2-C4-C5 -166°; C2-C4-C5-O6 68°; C4-C5-O6-C7 80°; C5-O6-C7-O8 -1°; O6-C7-C9-C10 -178° | 1.1 |
| 4 | C1-C2-C4-C5 -175°; C2-C4-C5-O6 -175°; C4-C5-O6-C7 -78°; C5-O6-C7-O8 1°; O6-C7-C9-C10 0° | 1.9 |
| 5 | C1-C2-C4-C5 180°; C2-C4-C5-O6 -180°; C4-C5-O6-C7 -179°; C5-O6-C7-O8 0°; O6-C7-C9-C10 -180° | 2.2 |

O=C(O)CNC(=S)NC(F)(F)F

| conformer | shape | ΔE (kJ/mol) |
| --- | --- | --- |
| 1 | O1-C2-O3-H13 0°; O1-C2-C4-N5 2°; C2-C4-N5-C6 -178°; C4-N5-C6-S7 1°; N5-C6-N8-C9 27° | 0.0 |
| 2 | O1-C2-O3-H13 -1°; O1-C2-C4-N5 15°; C2-C4-N5-C6 77°; C4-N5-C6-S7 5°; N5-C6-N8-C9 -26° | 7.0 |
| 3 | O1-C2-O3-H13 -1°; O1-C2-C4-N5 14°; C2-C4-N5-C6 76°; C4-N5-C6-S7 8°; N5-C6-N8-C9 29° | 8.9 |
| 4 | O1-C2-O3-H13 0°; O1-C2-C4-N5 -177°; C2-C4-N5-C6 -179°; C4-N5-C6-S7 0°; N5-C6-N8-C9 29° | 11.5 |
| 5 | O1-C2-O3-H13 0°; O1-C2-C4-N5 -3°; C2-C4-N5-C6 176°; C4-N5-C6-S7 2°; N5-C6-N8-C9 -172° | 15.2 |

C#Cc1nc(C#C[C@@H]2[C@@H](Br)CN[C@H]2OC)sc1C#CNC

| conformer | shape | ΔE (kJ/mol) |
| --- | --- | --- |
| 1 | N12-C13-O14-C15 -68° | 0.0 |
| 2 | N12-C13-O14-C15 -170° | 2.0 |
| 3 | N12-C13-O14-C15 -69° | 2.2 |
| 4 | N12-C13-O14-C15 -69° | 2.3 |
| 5 | N12-C13-O14-C15 -73° | 7.6 |